Computed geometry (gas phase, Å, at the energy minimum)

16
C6H8N2
N 1.238 2.735 1.652
C -2.196 -1.028 -0.486
H 2.332 0.722 -0.485
H 0.160 -0.119 2.425
H 1.654 -0.369 1.511
C 0.421 -0.045 -1.011
N -1.314 -0.639 0.605
C 1.001 1.605 1.602
C -0.147 -0.195 0.335
H -2.361 -0.209 -1.188
C 0.707 0.173 1.533
H -0.211 -0.330 -1.840
H -3.155 -1.317 -0.067
C 1.654 0.407 -1.266
H -1.794 -1.879 -1.038
H 2.011 0.487 -2.282

Structure: C=C/C(CC#N)=N\C

22
C7H10BrF3S
H 0.696 3.887 -0.900
C 0.450 2.845 -1.090
H -1.158 0.635 -0.902
F 2.549 0.591 -0.247
H -0.056 -2.740 -0.512
H -2.397 0.396 1.146
C 1.873 -0.438 0.252
C -0.557 0.499 -0.002
F 2.618 -1.532 0.054
C -1.575 -1.571 0.586
F 1.780 -0.265 1.576
C 0.479 -0.620 -0.343
H 0.408 -2.218 1.100
S 0.004 2.133 0.504
H 1.313 2.345 -1.520
H -2.226 -1.612 -0.289
C -1.450 -0.132 1.068
H -0.391 2.798 -1.778
H -1.977 -2.247 1.337
H -0.954 -0.095 2.040
C -0.140 -1.929 0.204
Br 0.711 -0.728 -2.282

Structure: CS[C@@H]1CCC[C@]1(Br)C(F)(F)F